# Deprotonation enthalpies, calculated (isolated molecules, 298.15 K, from a machine-learned potential, ±0.5 kcal/mol)

## FC(F)(F)c1nc[nH]n1

| ion formed | atom | deprotonation enthalpy (kcal/mol) |
| --- | --- | --- |
| FC(F)(F)c1nc[n-]n1 | N | 329.6 |

## FC(F)(F)c1nccc2ncc3n[nH]cc3c12

| ion formed | atom | deprotonation enthalpy (kcal/mol) |
| --- | --- | --- |
| FC(F)(F)c1nccc2ncc3n[n-]cc3c12 | N | 326.9 |

## FC(F)(F)c1ncn[nH]1

| ion formed | atom | deprotonation enthalpy (kcal/mol) |
| --- | --- | --- |
| FC(F)(F)c1ncn[n-]1 | N | 328.9 |

## FC(F)(F)c1nn[nH]n1

| ion formed | atom | deprotonation enthalpy (kcal/mol) |
| --- | --- | --- |
| FC(F)(F)c1nn[n-]n1 | N | 317.3 |